**Proton affinities (calculated, gas phase, 298.15 K, machine-learned potential, ±0.6 kcal/mol)**

O=C(c1nnno1)N(C=Cc1ccccc1)c1ccccc1:

{"ion_formed": "[OH+]=C(c1nnno1)N(C=Cc1ccccc1)c1ccccc1", "atom": "O", "proton_affinity_kcal_per_mol": 208.8}
{"ion_formed": "O=C(c1[nH+]nno1)N(C=Cc1ccccc1)c1ccccc1", "atom": "N", "proton_affinity_kcal_per_mol": 202.5}
{"ion_formed": "O=C(c1n[nH+]no1)N(C=Cc1ccccc1)c1ccccc1", "atom": "N", "proton_affinity_kcal_per_mol": 188.3}
{"ion_formed": "O=C(c1nn[nH+]o1)N(C=Cc1ccccc1)c1ccccc1", "atom": "N", "proton_affinity_kcal_per_mol": 179.5}

O=C(c1onc2cnnc(CCO)c12)C(F)(F)F:

{"ion_formed": "O=C(c1onc2cn[nH+]c(CCO)c12)C(F)(F)F", "atom": "N", "proton_affinity_kcal_per_mol": 222.0}
{"ion_formed": "O=C(c1onc2c[nH+]nc(CCO)c12)C(F)(F)F", "atom": "N", "proton_affinity_kcal_per_mol": 215.5}
{"ion_formed": "O=C(c1o[nH+]c2cnnc(CCO)c12)C(F)(F)F", "atom": "N", "proton_affinity_kcal_per_mol": 193.2}

O=C(c1snnc1F)C(Cl)[N+](=O)[O-]:

{"ion_formed": "O=C(c1sn[nH+]c1F)C(Cl)[N+](=O)[O-]", "atom": "N", "proton_affinity_kcal_per_mol": 193.0}
{"ion_formed": "O=C(c1s[nH+]nc1F)C(Cl)[N+](=O)[O-]", "atom": "N", "proton_affinity_kcal_per_mol": 190.1}
{"ion_formed": "O=[N+]([O-])C(Cl)C(=[OH+])c1snnc1F", "atom": "O", "proton_affinity_kcal_per_mol": 179.8}

O=CC(=NO)c1cc(CCO)ncn1:

{"ion_formed": "O=CC(=NO)c1cc(CCO)nc[nH+]1", "atom": "N", "proton_affinity_kcal_per_mol": 219.8}
{"ion_formed": "O=CC(=NO)c1cc(CCO)[nH+]cn1", "atom": "N", "proton_affinity_kcal_per_mol": 219.3}
{"ion_formed": "O=CC(=[NH+]O)c1cc(CCO)ncn1", "atom": "N", "proton_affinity_kcal_per_mol": 208.1}